Electron affinities of radicals, calculated (isolated molecules, 298.15 K, ±0.4 kcal/mol)

radical,anion,electron affinity (kcal/mol)
N#C[CH]CCCCO,N#C[CH-]CCCCO,35.2
N#C[CH]CCC=O,N#C[CH-]CCC=O,38.4
N#C[CH]CB(O)O,N#C[CH-]CB(O)O,39.1
N#C[CH]CCCl,N#C[CH-]CCCl,42.5
N#C[CH]CCC#N,N#C[CH-]CCC#N,45.1
N#C[CH]CC#N,N#C[CH-]CC#N,48.2
FCCC[S],FCCC[S-],51.2
N#CCC[CH]C=O,N#CCC[CH-]C=O,53.8
N#CCCCCC[O],N#CCCCCC[O-],54.4
N#CCCB([O])O,N#CCCB([O-])O,82.9